Vibrations of Cc1cc(C(F)F)c2c(c1N(C=O)Cc1cnno1)CCS2, C14H13F2N3O2S, calculated (isolated molecules, harmonic)

Vibrational wavenumbers, cm⁻¹: 24, 31, 38, 52, 63, 68, 97, 109, 119, 131, 144, 173, 205, 212, 252, 273, 291, 300, 304, 358, 373, 393, 418, 441, 486, 500, 534, 568, 595, 606, 628, 659, 667, 691, 695, 719, 760, 771, 789, 837, 851, 880, 915, 958, 972, 979, 996, 1008, 1015, 1034, 1041, 1042, 1063, 1069, 1103, 1107, 1149, 1158, 1197, 1210, 1240, 1253, 1288, 1303, 1312, 1328, 1344, 1360, 1378, 1382, 1395, 1410, 1425, 1428, 1435, 1444, 1466, 1476, 1490, 1492, 1495, 1521, 1620, 1621, 1648, 1742, 3014, 3028, 3036, 3071, 3087, 3094, 3104, 3108, 3137, 3146, 3156, 3203, 3303
Zero-point energy: 7.061 eV
Entropy at 298.15 K (vibrations below 60 cm^-1 counted as 60): 615.7 J/(mol K)
Rotational constants (GHz): 0.431, 0.188, 0.159